Electron affinities of radicals, computed (isolated molecules, 298.15 K, ±0.5 kcal/mol)

radical	anion	electron affinity (kcal/mol)
[NH]C1CCN(CN)CC1	[NH-]C1CCN(CN)CC1	23.4
[NH]CN1CCC(C2CC2)CC1	[NH-]CN1CCC(C2CC2)CC1	24.0
[NH]CN1CCC(N)CC1	[NH-]CN1CCC(N)CC1	25.3
[NH]CN1CCC(c2ccccc2)CC1	[NH-]CN1CCC(c2ccccc2)CC1	26.4
[NH]CN1CCC(O)CC1	[NH-]CN1CCC(O)CC1	27.2
[NH]CN1CCC(CO)CC1	[NH-]CN1CCC(CO)CC1	27.4
[NH]CN1CCC(S)CC1	[NH-]CN1CCC(S)CC1	28.0
[NH]CN1CCC(Cl)CC1	[NH-]CN1CCC(Cl)CC1	29.1
[NH]CN1CCC([N+](=O)[O-])CC1	[NH-]CN1CCC([N+](=O)[O-])CC1	32.6
NCN1CCC(C[O])CC1	NCN1CCC(C[O-])CC1	45.6
NCN1CCC([O])CC1	NCN1CCC([O-])CC1	47.4
NCN1CCC([S])CC1	NCN1CCC([S-])CC1	51.8